## Electron affinities of radicals (computed, gas phase, 298.15 K, ±3 kJ/mol)

radical: anion; electron affinity (kJ/mol)
- C[N]C1CCNC([Si](C)(C)COC(F)(F)F)N1: C[N-]C1CCNC([Si](C)(C)COC(F)(F)F)N1; 134.5
- CNC1CC[N]C([Si](C)(C)COC(F)(F)F)N1: CNC1CC[N-]C([Si](C)(C)COC(F)(F)F)N1; 154.6
- CNC1CCNC([Si](C)(C)COC(F)(F)F)[N]1: CNC1CCNC([Si](C)(C)COC(F)(F)F)[N-]1; 172.3